Calculated bond dissociation enthalpy by substituent (isolated molecules, 298.15 K, ±2 kJ/mol):

substituent,molecule,product,bond dissociation enthalpy (kJ/mol)
H,CC(C(=O)O)C(F)(F)F,C[CH]C(F)(F)F + O=[C]O,370.4
methoxymethyl,COCCC(C(=O)O)C(F)(F)F,COCC[CH]C(F)(F)F + O=[C]O,375.3
chloromethyl,O=C(O)C(CCCl)C(F)(F)F,O=[C]O + FC(F)(F)[CH]CCCl,375.5
hydroxymethyl,O=C(O)C(CCO)C(F)(F)F,O=[C]O + OCC[CH]C(F)(F)F,376.2
4-aminophenyl,Nc1ccc(CC(C(=O)O)C(F)(F)F)cc1,Nc1ccc(C[CH]C(F)(F)F)cc1 + O=[C]O,377.2
4-cyanophenyl,N#Cc1ccc(CC(C(=O)O)C(F)(F)F)cc1,N#Cc1ccc(C[CH]C(F)(F)F)cc1 + O=[C]O,377.3
2-thienyl,O=C(O)C(Cc1cccs1)C(F)(F)F,O=[C]O + FC(F)(F)[CH]Cc1cccs1,377.7

substituent,molecule,product,bond dissociation enthalpy (kJ/mol)
cyclobutyl,C1CC(CO[SiH2]C2CC2)C1,C1CC(CO[SiH]C2CC2)C1 + [H],390.2
H,CO[SiH2]C1CC1,CO[SiH]C1CC1 + [H],391.3
hydroxymethyl,OCCO[SiH2]C1CC1,OCCO[SiH]C1CC1 + [H],394.6
carbamoyl,NC(=O)CO[SiH2]C1CC1,NC(=O)CO[SiH]C1CC1 + [H],394.9
cyano,N#CCO[SiH2]C1CC1,N#CCO[SiH]C1CC1 + [H],395.1
2-thienyl,c1csc(CO[SiH2]C2CC2)c1,c1csc(CO[SiH]C2CC2)c1 + [H],395.7
trifluoromethoxy,FC(F)(F)OCO[SiH2]C1CC1,FC(F)(F)OCO[SiH]C1CC1 + [H],396.8

substituent,molecule,product,bond dissociation enthalpy (kJ/mol)
H,CC(C)CC=O,[CH2]C(C)C + [CH]=O,350.8
vinyl,C=CC(=O)CC(C)C,C=C[C]=O + [CH2]C(C)C,351.0
allyl,C=CCC(=O)CC(C)C,C=CC[C]=O + [CH2]C(C)C,352.3
dimethylamino,CC(C)CC(=O)N(C)C,[CH2]C(C)C + CN(C)[C]=O,356.1
carboxymethyl,CC(C)CC(=O)CC(=O)O,[CH2]C(C)C + O=[C]CC(=O)O,360.0
hydroxymethyl,CC(C)CC(=O)CO,[CH2]C(C)C + O=[C]CO,364.9
amino,CC(C)CC(N)=O,[CH2]C(C)C + N[C]=O,366.8
hydroxy,CC(C)CC(=O)O,[CH2]C(C)C + O=[C]O,390.8